Calculated positions (Å) and forces (eV/Å, ±0.009), one bond to hydrogen stretched or pressed. Atoms in the order of the SMILES, hydrogens last

molecule                                 bond    relaxed length (Å)  length (Å)  force on H, away from its neighbour (eV/Å)  energy above the relaxed shape (eV)
CC(=O)C[C@H](N)CCO                       C4–H14  1.096               0.965       6.141                                       0.352
CP(C)[C@H]1N[C@H]1C(F)(F)F               C1–H12  1.091               1.309       -3.865                                      0.520
C=C[C@H](Cl)C[C@H](C=C)C1CC1             C3–H15  1.087               1.001       3.763                                       0.151
N/C=C\C=C\c1ccc([N+](=O)[O-])cc1         C3–H18  1.082               0.995       3.890                                       0.154
O=C1C[C@H]([N+](=O)[O-])CN1[N+](=O)[O-]  C8–H16  1.084               0.954       6.575                                       0.378
COc1ccc(C/N=C\OC(F)(F)F)cc1              C9–H24  1.082               1.191       -2.808                                      0.170
CC/C=C\C=N\C1CCC1                        C2–H14  1.088               0.957       6.416                                       0.368

# CC(=O)C[C@H](N)CCO

22
positions, forces
C 0.957 3.186 -0.473 0.006 -0.025 0.014
C 1.072 1.715 -0.166 -0.037 0.014 0.105
O 1.914 1.283 0.588 0.033 0.005 0.009
C 0.085 0.806 -0.871 -1.443 -0.050 5.649
C 0.069 -0.631 -0.360 -0.075 0.014 0.129
N -0.643 -1.546 -1.265 0.004 0.036 -0.026
C -0.545 -0.720 1.032 0.030 -0.031 -0.013
C -0.412 -2.096 1.666 -0.040 0.011 0.000
O -1.198 -3.084 1.026 0.000 0.003 0.031
H 1.794 3.723 -0.039 0.008 0.003 -0.008
H 0.024 3.567 -0.058 -0.013 0.002 0.004
H 0.920 3.348 -1.550 0.002 0.011 -0.017
H -0.915 1.248 -0.806 -0.012 -0.002 0.107
H 0.318 0.821 -1.807 1.484 0.053 -5.959
H 1.100 -0.981 -0.300 0.022 -0.004 0.003
H -0.184 -1.584 -2.166 -0.004 -0.010 -0.007
H -1.585 -1.206 -1.430 0.010 -0.009 0.005
H -1.606 -0.452 0.977 0.002 0.004 -0.002
H -0.049 0.008 1.676 -0.005 -0.004 -0.006
H 0.645 -2.385 1.672 0.018 -0.006 0.002
H -0.747 -2.057 2.701 0.006 -0.008 0.002
H -1.044 -2.965 0.079 0.006 -0.003 -0.022

# CP(C)[C@H]1N[C@H]1C(F)(F)F

19
positions, forces
C -1.363 0.930 1.931 -1.445 2.274 -1.968
P -0.601 -0.377 0.891 -0.140 0.208 -0.059
C -1.989 -0.684 -0.271 0.012 -0.082 -0.003
C 0.385 0.735 -0.178 -0.001 0.006 -0.011
N 1.793 1.053 0.153 0.010 -0.030 0.010
C 1.494 0.281 -1.048 0.018 0.008 -0.021
C 1.903 -1.160 -1.157 0.024 0.018 -0.003
F 3.027 -1.266 -1.877 -0.002 -0.005 0.006
F 2.135 -1.733 0.024 -0.008 -0.002 0.004
F 0.969 -1.888 -1.784 -0.009 -0.009 -0.003
H -2.096 0.475 2.597 -0.123 0.129 -0.097
H -1.953 1.850 1.210 1.725 -2.683 2.184
H -0.595 1.399 2.545 -0.071 0.150 -0.091
H -2.369 0.242 -0.704 0.015 0.024 0.017
H -2.798 -1.180 0.265 0.018 0.017 -0.006
H -1.654 -1.345 -1.069 -0.007 -0.001 0.011
H -0.152 1.605 -0.549 -0.012 -0.035 0.027
H 2.102 0.411 0.879 0.003 0.018 -0.010
H 1.664 0.805 -1.979 -0.008 -0.004 0.012

# C=C[C@H](Cl)C[C@H](C=C)C1CC1

26
positions, forces
C 0.432 2.417 2.094 0.009 -0.010 -0.015
C 0.726 2.331 0.798 -0.055 0.060 -0.031
C 1.687 1.336 0.244 -1.474 1.931 -2.664
Cl 3.070 2.230 -0.500 0.012 0.013 -0.012
C 1.073 0.435 -0.816 -0.042 0.049 -0.052
C -0.027 -0.475 -0.258 0.005 0.001 0.030
C 0.517 -1.425 0.769 -0.003 0.027 -0.026
C 0.118 -1.476 2.038 0.014 -0.013 0.029
C -0.685 -1.232 -1.389 -0.012 0.007 -0.004
C -1.803 -0.579 -2.147 0.003 -0.003 -0.042
C -2.088 -1.729 -1.218 0.009 -0.021 -0.001
H -0.281 3.142 2.462 0.012 -0.011 -0.006
H 0.902 1.764 2.816 -0.008 0.002 0.005
H 0.258 2.992 0.077 -0.009 0.006 0.005
H 2.087 0.794 0.984 1.546 -2.026 2.769
H 1.862 -0.175 -1.260 0.002 -0.007 0.006
H 0.658 1.056 -1.613 -0.001 -0.010 -0.012
H -0.790 0.146 0.223 0.003 -0.008 -0.009
H 1.282 -2.114 0.422 0.011 -0.013 -0.005
H -0.639 -0.800 2.413 -0.010 0.006 0.000
H 0.535 -2.191 2.733 -0.003 0.003 -0.003
H -0.016 -1.861 -1.964 0.002 -0.004 0.000
H -2.106 0.408 -1.828 0.001 0.008 0.007
H -1.876 -0.754 -3.209 -0.001 0.004 0.014
H -2.352 -2.680 -1.654 -0.004 0.005 0.002
H -2.574 -1.509 -0.279 -0.007 0.004 0.012

# N/C=C\C=C\c1ccc([N+](=O)[O-])cc1

24
positions, forces
N 2.864 -0.530 -3.608 -0.006 -0.024 0.000
C 3.342 0.438 -2.746 -0.083 -0.042 0.006
C 2.752 0.873 -1.613 -1.664 -2.790 -1.849
C 1.523 0.356 -1.066 -0.044 -0.053 -0.053
C 0.970 0.812 0.076 0.015 0.007 -0.019
C -0.272 0.350 0.687 0.011 0.003 0.008
C -1.084 -0.647 0.124 -0.008 0.016 0.020
C -2.253 -1.051 0.743 0.007 -0.022 -0.026
C -2.618 -0.452 1.941 -0.032 -0.031 0.002
N -3.854 -0.878 2.600 -0.022 -0.015 -0.020
O -4.519 -1.749 2.054 0.026 0.023 0.016
O -4.150 -0.338 3.656 0.001 -0.002 0.000
C -1.848 0.536 2.530 -0.003 0.004 0.031
C -0.679 0.928 1.896 0.020 0.020 -0.014
H 3.555 -0.974 -4.185 0.006 -0.008 -0.016
H 2.197 -1.183 -3.236 0.012 0.019 0.000
H 4.255 0.911 -3.078 0.018 0.006 -0.006
H 3.199 1.614 -1.122 1.754 2.897 1.913
H 1.016 -0.430 -1.614 -0.011 -0.010 0.010
H 1.484 1.605 0.609 -0.002 0.000 0.011
H -0.804 -1.112 -0.810 0.006 -0.008 -0.017
H -2.881 -1.818 0.317 0.003 0.017 0.010
H -2.165 0.977 3.462 0.002 0.005 -0.005
H -0.066 1.699 2.343 -0.005 -0.009 -0.004

# O=C1C[C@H]([N+](=O)[O-])CN1[N+](=O)[O-]

17
positions, forces
O 0.789 2.506 0.311 0.000 0.002 0.002
C 0.371 1.389 0.288 0.001 0.020 -0.009
C 0.159 0.453 1.464 -0.001 -0.001 0.015
C -0.185 -0.891 0.858 -0.021 0.021 0.084
N 1.049 -1.730 0.627 0.021 0.092 0.003
O 0.846 -2.900 0.355 -0.018 -0.063 -0.024
O 2.140 -1.191 0.695 -0.018 -0.018 0.001
C -0.786 -0.564 -0.509 -1.139 4.523 4.291
N -0.078 0.664 -0.844 0.030 0.065 0.010
N -0.372 1.273 -2.070 -0.002 -0.002 0.029
O 0.243 2.270 -2.353 0.001 0.004 -0.008
O -1.221 0.701 -2.733 0.004 -0.017 0.011
H -0.689 0.832 2.034 0.003 -0.007 -0.003
H 1.036 0.440 2.102 -0.004 0.003 -0.004
H -0.840 -1.517 1.452 0.013 0.013 -0.008
H -0.625 -1.246 -1.157 1.131 -4.691 -4.466
H -1.860 -0.395 -0.430 -0.001 0.059 0.076

# COc1ccc(C/N=C\OC(F)(F)F)cc1

26
positions, forces
C 0.858 3.315 -2.734 0.013 0.018 0.029
O 1.176 3.285 -1.356 -0.002 0.012 -0.020
C 0.595 2.307 -0.613 0.003 -0.002 -0.005
C 0.936 2.293 0.743 -0.006 -0.004 -0.012
C 0.398 1.334 1.580 0.010 -0.002 0.008
C -0.488 0.369 1.092 -0.012 -0.010 0.005
C -1.035 -0.695 2.006 0.003 0.010 -0.038
N 0.016 -1.667 2.324 0.070 -0.119 -0.014
C 0.165 -2.666 1.590 1.847 -1.760 0.410
O -0.652 -2.917 0.484 0.077 -0.008 0.075
C -0.358 -4.027 -0.228 0.073 -0.037 0.029
F -0.422 -5.130 0.517 -0.022 -0.002 -0.021
F -1.229 -4.126 -1.209 -0.026 0.004 -0.020
F 0.868 -3.975 -0.746 -0.014 -0.003 -0.010
C -0.818 0.395 -0.254 -0.016 -0.017 0.013
C -0.288 1.358 -1.114 -0.003 0.006 -0.018
H 1.154 2.388 -3.227 -0.001 -0.005 -0.008
H 1.419 4.144 -3.153 -0.004 -0.007 0.006
H -0.209 3.484 -2.888 -0.007 -0.005 -0.004
H 1.621 3.042 1.112 0.011 0.009 0.004
H 0.674 1.323 2.626 -0.007 0.003 0.000
H -1.349 -0.254 2.950 0.002 -0.003 0.010
H -1.899 -1.173 1.543 0.003 -0.001 0.003
H 1.015 -3.480 1.773 -2.002 1.921 -0.429
H -1.498 -0.348 -0.651 0.003 0.004 0.002
H -0.572 1.351 -2.155 0.005 -0.001 0.003

# CC/C=C\C=N\C1CCC1

25
positions, forces
C 1.682 3.195 2.381 0.133 -0.001 0.017
C 1.676 2.708 0.932 5.739 0.364 2.008
C 2.386 1.398 0.795 0.157 0.042 0.054
C 1.883 0.228 0.373 0.000 -0.010 0.001
C 0.513 0.001 -0.063 0.012 -0.027 0.001
N 0.138 -1.158 -0.447 -0.008 0.025 0.004
C -1.231 -1.299 -0.866 0.003 0.009 -0.006
C -1.469 -1.940 -2.250 -0.002 0.030 -0.005
C -2.672 -2.690 -1.641 -0.006 -0.036 -0.003
C -2.030 -2.468 -0.254 -0.001 0.010 -0.004
H 1.157 2.492 3.025 -0.017 -0.009 0.006
H 2.703 3.289 2.753 -0.033 0.005 0.015
H 1.201 4.167 2.468 -0.010 0.015 0.001
H 0.776 2.651 0.611 -6.039 -0.428 -2.125
H 2.185 3.446 0.308 0.099 0.012 0.030
H 3.430 1.409 1.096 -0.020 -0.025 -0.010
H 2.519 -0.647 0.339 0.000 -0.003 -0.001
H -0.186 0.843 -0.054 -0.014 0.034 0.004
H -1.793 -0.360 -0.776 0.002 0.002 0.001
H -0.651 -2.623 -2.473 0.012 -0.012 -0.007
H -1.633 -1.275 -3.095 -0.002 -0.005 0.006
H -2.847 -3.713 -1.962 -0.002 0.008 0.004
H -3.594 -2.121 -1.750 -0.003 0.001 0.001
H -1.347 -3.277 -0.002 0.001 -0.003 0.001
H -2.674 -2.252 0.595 -0.003 0.000 0.007